# Computed bonds broken and formed (isolated molecules, 298.15 K, bond dissociation enthalpies in kcal/mol, machine-learned potential, ±0.5 kcal/mol)

O=CC1NC1[SiH3] + chlorine, ClCl → hydrogen chloride, Cl + O=CC1(Cl)NC1[SiH3]: ΔH -28.6 kcal/mol
  broken: H-C in O=CC1NC1[SiH3] 99.6, Cl-Cl in chlorine, ClCl 57.8
  formed: H-Cl in hydrogen chloride, Cl 103.0, C-Cl in O=CC1(Cl)NC1[SiH3] 83.0

C#CCC1OC1C(C)C + hydrogen, [H][H] → propane, CCC + propargyloxirane, C#CCC1CO1: ΔH -2.7 kcal/mol
  broken: C-C in C#CCC1OC1C(C)C 95.8, H-H in hydrogen, [H][H] 104.1
  formed: C-H in propane, CCC 98.4, C-H in propargyloxirane, C#CCC1CO1 104.2